## Calculated electron affinities of radicals (isolated molecules, 298.15 K, ±2 kJ/mol)

radical: anion; electron affinity (kJ/mol)
CC(=O)[C]1CC(C(C)=O)CO1: CC(=O)[C-]1CC(C(C)=O)CO1; 138
CC(=O)C1CO[C](C#N)C1: CC(=O)C1CO[C-](C#N)C1; 139
CC(=O)C1CO[C](C(=O)O)C1: CC(=O)C1CO[C-](C(=O)O)C1; 149
CC(=O)[C]1COC(C(C)(C)C)C1: CC(=O)[C-]1COC(C(C)(C)C)C1; 165
CC(=O)[C]1COC(C(C)=O)C1: CC(=O)[C-]1COC(C(C)=O)C1; 198
[CH2]C(=O)C1COC(C(C)(C)C)C1: [CH2-]C(=O)C1COC(C(C)(C)C)C1; 204
CC(=O)[C]1COC(C#N)C1: CC(=O)[C-]1COC(C#N)C1; 213
CC(=O)[C]1COC(C(=O)O)C1: CC(=O)[C-]1COC(C(=O)O)C1; 213
[CH2]C(=O)C1CC(C(C)=O)CO1: [CH2-]C(=O)C1CC(C(C)=O)CO1; 218
[CH2]C(=O)C1COC(C(C)=O)C1: [CH2-]C(=O)C1COC(C(C)=O)C1; 232
[CH2]C(=O)C1COC(C#N)C1: [CH2-]C(=O)C1COC(C#N)C1; 236
[CH2]C(=O)C1COC(C(=O)O)C1: [CH2-]C(=O)C1COC(C(=O)O)C1; 240
CC(=O)C1COC(C([O])=O)C1: CC(=O)C1COC(C(=O)[O-])C1; 366